Tautomers (computed, gas phase, 298.15 K, ±0.5 kcal/mol)

tautomer A: tautomer B | ΔH (A to B) (kcal/mol) | ΔG (A to B) (kcal/mol) | B at equilibrium (%)
CCC(N)C(=O)NCOC: CC=C(N)C(O)NCOC | 24.2 | 23.5 | <1
CCC(N)C(=O)NCOC: CCC(=N)C(O)NCOC | 20.6 | 20.4 | <1
CCC(N)C(=O)NCOC: CCC(N)C(O)=NCOC | 14.5 | 13.8 | <1
CCC(N)C(=O)NCOC: CCC(N)=C(O)NCOC | 25.4 | 24.6 | <1
C=C(C)CC(N)OC(C)=O: C=C(C)CC(N)OC(=C)O | 27.0 | 28.1 | <1